**Conformers (calculated, isolated molecules, atoms numbered as in the SMILES, hydrogens last, from a machine-learned potential, ±0.004 eV)**

**CC(=O)ONCS(C)(=O)=O**

conformer,shape,ΔE (eV)
1,C1-C2-O4-N5 174°; C2-O4-N5-C6 -107°; O4-N5-C6-S7 63°; N5-C6-S7-C8 62°; hydrogen bond N5-H···O3 2.01 Å,0.000
2,C1-C2-O4-N5 -177°; C2-O4-N5-C6 -145°; O4-N5-C6-S7 65°; N5-C6-S7-C8 -89°,0.067
3,C1-C2-O4-N5 171°; C2-O4-N5-C6 -115°; O4-N5-C6-S7 79°; N5-C6-S7-C8 52°,0.093
4,C1-C2-O4-N5 175°; C2-O4-N5-C6 85°; O4-N5-C6-S7 67°; N5-C6-S7-C8 -80°,0.101
5,C1-C2-O4-N5 -177°; C2-O4-N5-C6 83°; O4-N5-C6-S7 74°; N5-C6-S7-C8 47°,0.106

**CC(=O)ONC[S@@](C)=O**

conformer,shape,ΔE (eV)
1,C1-C2-O4-N5 -171°; C2-O4-N5-C6 109°; O4-N5-C6-S7 -65°; N5-C6-S7-C8 -59°; hydrogen bond N5-H···O3 2.00 Å,0.000
2,C1-C2-O4-N5 176°; C2-O4-N5-C6 147°; O4-N5-C6-S7 -62°; N5-C6-S7-C8 -160°,0.011
3,C1-C2-O4-N5 178°; C2-O4-N5-C6 -104°; O4-N5-C6-S7 61°; N5-C6-S7-C8 74°; hydrogen bond N5-H···O3 2.04 Å,0.022
4,C1-C2-O4-N5 180°; C2-O4-N5-C6 100°; O4-N5-C6-S7 76°; N5-C6-S7-C8 68°; hydrogen bond N5-H···O3 2.02 Å,0.059
5,C1-C2-O4-N5 180°; C2-O4-N5-C6 -100°; O4-N5-C6-S7 -95°; N5-C6-S7-C8 64°; hydrogen bond N5-H···O3 2.02 Å,0.088